Computed geometry and vibrations (isolated molecules, Å, at the energy minimum)

C#CCCN(C=O)CC(=O)OC, C8H11NO3

23
C#CCCN(C=O)CC(=O)OC
O -1.15 0.66 -1.83
C -1.10 3.29 -1.84
H -2.27 -1.03 1.50
C 0.48 -1.58 -0.37
H -1.27 0.84 1.25
H -1.03 4.33 -1.55
H 3.37 0.35 2.53
C -1.53 -1.64 0.96
C -0.87 1.22 -0.80
C 2.27 -1.22 1.33
C -0.54 0.53 0.51
H 0.93 -0.87 -1.05
H 0.00 -2.36 -0.95
H -2.10 3.06 -2.20
H 2.25 -2.77 -0.08
H 0.44 0.89 0.85
O -0.81 2.54 -0.65
N -0.55 -0.90 0.40
H 1.06 -2.93 1.20
H -0.38 3.06 -2.61
C 2.85 -0.38 1.96
O -1.60 -2.85 0.91
C 1.54 -2.22 0.53

Frequencies (harmonic, cm-1): 32, 39, 52, 83, 103, 146, 156, 168, 226, 269, 295, 320, 343, 377, 383, 444, 568, 586, 640, 654, 694, 740, 813, 846, 909, 971, 1001, 1024, 1034, 1036, 1071, 1186, 1207, 1218, 1237, 1251, 1262, 1330, 1369, 1396, 1413, 1426, 1467, 1470, 1481, 1483, 1496, 1498, 1509, 1750, 1812, 2172, 2982, 3057, 3062, 3069, 3081, 3107, 3111, 3140, 3152, 3185, 3463
Zero-point energy: 115.6 kcal/mol
Entropy at 298.15 K (vibrations below 60 cm^-1 counted as 60): 481.2 J/(mol K)
Rotational constants (GHz): 1.276, 0.576, 0.456

C#Cc1ncc(O)cn1, C6H4N2O

13
C#Cc1ncc(O)cn1
H -2.99 -3.52 -0.98
C -1.55 -1.84 -0.49
H 0.51 1.93 -1.54
C 1.05 1.19 0.41
N -0.47 0.17 -1.10
H 2.01 2.80 0.05
C 0.37 1.15 -0.80
O 1.93 2.17 0.77
H 1.31 0.13 2.27
C 0.81 0.16 1.31
C -0.64 -0.78 -0.17
N -0.03 -0.83 1.02
C -2.32 -2.73 -0.75

Frequencies (harmonic, cm-1): 91, 147, 250, 330, 375, 423, 447, 459, 530, 544, 658, 660, 665, 727, 805, 863, 930, 965, 1049, 1174, 1251, 1264, 1299, 1313, 1441, 1474, 1609, 1634, 2182, 3148, 3187, 3465, 3832
Zero-point energy: 56.0 kcal/mol
Entropy at 298.15 K (vibrations below 60 cm^-1 counted as 60): 355.4 J/(mol K)
Rotational constants (GHz): 6.056, 1.044, 0.890